**Bond lengths and angles (computed, isolated molecules, atoms numbered as in the SMILES, hydrogens last)**

CC(=O)CC/N=C\c1ccc(N)cc1

| bond | length (Å) |
| --- | --- |
| C1-C2 | 1.508 |
| C2=O3 | 1.213 |
| C2-C4 | 1.509 |
| C4-C5 | 1.516 |
| C5-N6 | 1.453 |
| N6=C7 | 1.276 |
| C7-C8 | 1.476 |
| C8:C9 | 1.399 |
| C9:C10 | 1.384 |
| C10:C11 | 1.397 |
| C11-N12 | 1.391 |
| C11:C13 | 1.397 |
| C13:C14 | 1.386 |
| C14:C8 | 1.399 |

| angle | value (degrees) |
| --- | --- |
| C1-C2-O3 | 121.6 |
| C1-C2-C4 | 116.5 |
| O3-C2-C4 | 121.9 |
| C2-C4-C5 | 113.1 |
| C4-C5-N6 | 108.9 |
| C5-N6-C7 | 120.6 |
| N6-C7-C8 | 131.2 |
| C7-C8-C9 | 117.3 |
| C7-C8-C14 | 125.0 |
| C9-C8-C14 | 117.7 |
| C8-C9-C10 | 121.7 |
| C9-C10-C11 | 120.2 |
| C10-C11-N12 | 120.7 |
| C10-C11-C13 | 118.6 |

CC(=O)CC/N=C/c1ccc([N+](=O)[O-])cc1

| bond | length (Å) |
| --- | --- |
| C1-C2 | 1.505 |
| C2=O3 | 1.212 |
| C2-C4 | 1.516 |
| C4-C5 | 1.519 |
| C5-N6 | 1.453 |
| N6=C7 | 1.271 |
| C7-C8 | 1.472 |
| C8:C9 | 1.398 |
| C9:C10 | 1.384 |
| C10:C11 | 1.390 |
| C11-N12 | 1.469 |
| N12=O13 | 1.222 |
| N12-O14 | 1.222 |
| C11:C15 | 1.384 |
| C15:C16 | 1.389 |
| C16:C8 | 1.394 |

| angle | value (degrees) |
| --- | --- |
| C1-C2-O3 | 122.1 |
| C1-C2-C4 | 116.3 |
| O3-C2-C4 | 121.6 |
| C2-C4-C5 | 112.8 |
| C4-C5-N6 | 109.2 |
| C5-N6-C7 | 116.8 |
| N6-C7-C8 | 121.8 |
| C7-C8-C9 | 121.1 |
| C7-C8-C16 | 119.1 |
| C9-C8-C16 | 119.7 |
| C8-C9-C10 | 120.3 |
| C9-C10-C11 | 118.6 |
| C10-C11-N12 | 118.7 |
| C10-C11-C15 | 122.5 |